**Calculated geometry (isolated molecules, Å, at the energy minimum)**

35
C14H17NO2S
H -0.123 5.286 0.965
C 0.822 4.900 1.354
H -0.963 2.858 0.942
H -2.247 -4.487 -3.845
C -0.700 3.383 4.730
H 1.362 -0.959 -2.321
C 0.264 1.169 0.778
H 0.014 -2.586 1.348
N -0.905 3.223 5.856
H 1.776 -1.531 -0.012
S 0.784 4.951 3.163
C 0.743 -1.247 -0.235
O -1.985 -2.208 -2.780
C 0.017 2.508 1.297
H 1.030 -3.980 -0.394
H -1.377 3.970 2.840
H -0.582 -4.286 -4.428
O -0.042 2.413 2.726
H -0.866 -5.160 -2.933
C -1.218 -4.327 -3.542
C 0.498 0.079 0.317
C 1.091 3.493 0.842
H 1.105 3.493 -0.249
C 0.087 -3.496 -0.651
C -0.182 -2.340 0.306
H -1.217 -2.004 0.218
C -0.449 3.620 3.307
H -0.365 -0.740 -2.015
C 0.214 -2.815 -2.045
C -1.089 -3.022 -2.798
H 1.612 5.585 1.054
H 1.012 -3.290 -2.616
H -0.690 -4.259 -0.623
C 0.511 -1.333 -1.755
H 2.058 3.139 1.197
SMILES: CC(=O)[C@@H]1CC[C@H](C#C[C@@H]2CCS[C@H](C#N)O2)C1

25
C11H12O2
H 1.146 4.419 0.837
C -0.865 1.118 -0.521
H -0.667 -3.960 -1.074
H -1.656 -3.827 1.882
C -0.482 -0.207 -0.379
C -1.687 -2.103 0.676
H 2.777 0.342 0.450
C 1.929 4.165 0.120
C 1.351 1.876 0.028
H 1.580 4.385 -0.891
O 2.314 2.810 0.244
C 0.843 -0.477 -0.021
C -0.917 -4.352 -0.076
O -0.745 -5.527 0.174
H -0.299 3.183 -0.443
H -1.885 1.354 -0.796
C 1.751 0.546 0.178
C -1.451 -3.403 0.907
H -2.073 -1.507 1.496
H 1.164 -1.503 0.107
H 2.817 4.749 0.331
C 0.037 2.165 -0.321
H -1.108 -1.988 -1.393
C -1.460 -1.338 -0.594
H -2.414 -0.920 -0.922
SMILES: COc1ccc(C/C=C\C=O)cc1

40
C12H22BNO3Si
H -0.621 -0.346 -0.811
N -2.780 2.634 -0.927
H 4.099 -0.331 -1.344
H -1.925 0.326 0.856
C 2.047 -3.444 0.123
H -1.380 3.026 2.172
H 0.656 1.200 2.263
C -0.111 2.330 0.560
B 0.811 -0.182 0.538
C -1.488 2.454 1.248
C 4.422 -2.024 1.419
H -0.215 2.145 -0.511
O 0.237 -0.721 -0.584
H 5.132 -2.767 1.052
O -3.949 0.677 -0.545
C -2.382 0.453 -2.123
C -2.961 1.301 -1.225
H 1.704 -3.783 1.101
H 2.701 -1.123 -2.080
Si 2.983 -1.844 0.258
H 2.678 -4.228 -0.299
H -4.731 -1.248 -0.545
H -1.736 0.648 2.581
C 0.127 0.993 1.333
H -3.605 2.739 0.975
H 4.952 -1.078 1.533
C -3.080 -0.797 -1.982
H -2.900 -1.708 -2.524
H 1.176 -3.323 -0.520
C 3.554 -1.272 -1.417
O 2.014 -0.676 0.929
C -1.408 0.947 1.587
C -4.000 -0.615 -1.010
H 4.085 -2.341 2.406
C -2.676 3.024 0.482
H 0.609 3.133 0.709
H -1.582 0.690 -2.802
H -2.631 4.113 0.490
H -2.043 3.026 -1.491
H 4.217 -2.008 -1.876
SMILES: C[Si](C)(C)OB(O)[C@H]1C[C@@H](CNc2ccco2)C1

40
C12H22BNO3Si
H 1.344 0.338 2.166
N -1.423 -1.426 2.923
H 3.622 3.299 -3.389
C -0.489 -0.299 0.989
C 2.609 3.477 -3.753
H -1.029 1.904 -3.162
Si 1.414 2.268 -3.008
C 1.284 0.298 -0.097
C -2.674 -3.668 5.253
H -0.628 3.610 -3.362
H -0.562 -1.178 3.389
C -2.044 -2.505 3.511
H 2.336 4.502 -3.500
H -0.049 -1.253 -0.928
C -0.121 -0.248 -0.507
H -0.746 0.362 -1.160
O -1.949 -2.568 4.860
H 2.625 3.392 -4.841
H -0.831 -2.406 1.141
C 1.021 -0.268 1.322
H 2.115 -0.156 -0.638
C 1.922 0.526 -3.426
H -2.307 -1.441 1.049
H -0.376 2.481 -4.694
H 1.401 3.537 0.773
C -1.302 -1.471 1.476
B 1.373 1.867 -0.195
H -3.031 -3.719 1.992
H -2.687 -3.863 6.307
C -0.314 2.596 -3.610
O 1.360 2.596 0.959
C -2.802 -3.525 3.023
H 1.228 -0.209 -3.017
C -3.216 -4.277 4.177
H 1.411 -1.283 1.425
H -0.957 0.636 1.300
O 1.440 2.535 -1.380
H -3.829 -5.160 4.192
H 1.941 0.400 -4.510
H 2.919 0.299 -3.048
SMILES: C[Si](C)(C)OB(O)[C@H]1C[C@H](CNc2ccco2)C1

33
C12H15ClN2O2S
C 0.703 -0.755 1.307
H -2.991 3.896 2.044
H -0.313 1.976 -1.548
H -2.061 -1.967 -1.463
O -1.619 0.144 0.005
C 1.704 -1.292 -0.996
H -1.698 5.292 0.428
C -1.685 4.213 0.355
Cl -3.232 1.056 2.219
H -0.119 -2.551 -2.621
O 1.865 -1.425 1.774
C -1.606 1.493 0.106
H 1.858 -3.341 -1.654
C -0.638 -0.501 -0.813
N -0.950 3.692 -0.626
H 1.155 -3.150 -0.055
N -0.154 -2.798 -1.640
C 1.182 -2.727 -1.061
C -1.104 -1.948 -0.943
H 1.746 -0.903 -2.018
S 3.415 -1.190 -0.388
H -0.630 -0.050 -1.811
H 3.861 -1.152 1.946
C -2.365 2.065 1.131
C 0.758 -0.397 -0.191
H 0.552 0.160 1.889
C -0.917 2.363 -0.740
H -0.123 -1.425 1.527
H 2.943 0.297 1.468
H 1.115 0.630 -0.289
H -1.274 -2.360 0.053
C -2.408 3.442 1.257
C 3.031 -0.786 1.349
SMILES: Clc1ccncc1O[C@@H]1CNC[C@@H]2SCOC[C@@H]21